Reaction enthalpies from bond strengths (calculated, gas phase, 298.15 K, bond dissociation enthalpies in kJ/mol, machine-learned potential, ±2 kJ/mol)

CC(=O)OC1CCN(C(N)=O)CC1 + C -> COC(C)=O + NC(=O)N1CCCCC1: ΔH 37.7 kJ/mol
  broken: O-C in CC(=O)OC1CCN(C(N)=O)CC1 378.3, C-H in C 438.0
  formed: O-C in COC(C)=O 364.8, C-H in NC(=O)N1CCCCC1 413.8

CC(=O)OC1CCN(CN)CC1 + CCl -> CC1CCN(CN)CC1 + CC(=O)OCl: ΔH 146.9 kJ/mol
  broken: C-O in CC(=O)OC1CCN(CN)CC1 368.9, C-Cl in CCl 349.7
  formed: C-C in CC1CCN(CN)CC1 375.0, O-Cl in CC(=O)OCl 196.7

CC(=O)OC1CCN(N(C)C)CC1 + CCl -> C + CN(C)N1CCC(OC(=O)CCl)CC1: ΔH 23.4 kJ/mol
  broken: H-C in CC(=O)OC1CCN(N(C)C)CC1 412.0, C-Cl in CCl 349.7
  formed: H-C in C 438.0, C-Cl in CN(C)N1CCC(OC(=O)CCl)CC1 300.3

CC(=O)OC1CCNCC1 + [H][H] -> O=COC1CCNCC1 + C: ΔH -21.2 kJ/mol
  broken: C-C in CC(=O)OC1CCNCC1 392.1, H-H in [H][H] 435.4
  formed: C-H in O=COC1CCNCC1 410.7, C-H in C 438.0

CC(=O)ON1CCC(C(C)=O)CC1 + O -> CO + CC(=O)ON1CCC(C=O)CC1: ΔH 91.0 kJ/mol
  broken: C-C in CC(=O)ON1CCC(C(C)=O)CC1 352.2, O-H in O 496.4
  formed: C-O in CO 384.1, C-H in CC(=O)ON1CCC(C=O)CC1 373.5